## Deprotonation enthalpies of COCc1ccc(-c2ccc([N+](=O)[O-])cc2)[nH]1 (calculated, isolated molecules, 298.15 K, ±0.6 kcal/mol)

ion formed	atom	deprotonation enthalpy (kcal/mol)
COCc1ccc(-c2ccc([N+](=O)[O-])cc2)[n-]1	N	332.8